Conformers of CC(C)(C)[C@@H](O)Cc1ccccc1[C@H](CN)Oc1cn[nH]n1, calculated (isolated molecules, atoms numbered as in the SMILES, hydrogens last, ±0.4 kJ/mol)

conformer,shape,energy above the lowest (kJ/mol)
1,C1-C2-C5-O6 -65°; C2-C5-O6-H33 -158°; C2-C5-C7-C8 158°; C5-C7-C8-C9 -92°; C12-C13-C14-C15 62°; hydrogen bond O6-H···N16 1.86 Å,0.0
2,C1-C2-C5-O6 177°; C2-C5-O6-H33 -173°; C2-C5-C7-C8 176°; C5-C7-C8-C9 85°; C12-C13-C14-C15 17°,29.9
3,C1-C2-C5-O6 -69°; C2-C5-O6-H33 -65°; C2-C5-C7-C8 67°; C5-C7-C8-C9 -112°; C12-C13-C14-C15 74°,30.6
4,C1-C2-C5-O6 64°; C2-C5-O6-H33 -170°; C2-C5-C7-C8 -173°; C5-C7-C8-C9 83°; C12-C13-C14-C15 -1°,31.8
5,C1-C2-C5-O6 -69°; C2-C5-O6-H33 70°; C2-C5-C7-C8 152°; C5-C7-C8-C9 42°; C12-C13-C14-C15 100°,33.1